# Bond strengths, calculated (gas phase, 298.15 K, some bonds left out, from a machine-learned potential, ±0.6 kcal/mol)

## O=C(NC1(S(=O)(=O)c2nncs2)CCCC1)c1ccccn1

| bond | radicals formed | bond dissociation enthalpy (kcal/mol) |
| --- | --- | --- |
| C-H | O=C(NC1(S(=O)(=O)c2nncs2)CCCC1)c1[c]cccn1 + hydrogen atom ([H]) | 115.5 |
| N-H | O=C([N]C1(S(=O)(=O)c2nncs2)CCCC1)c1ccccn1 + hydrogen atom ([H]) | 114.9 |
| C-H | O=C(NC1(S(=O)(=O)c2nn[c]s2)CCCC1)c1ccccn1 + hydrogen atom ([H]) | 114.1 |
| C-H | O=C(NC1(S(=O)(=O)c2nncs2)CCCC1)c1cc[c]cn1 + hydrogen atom ([H]) | 113.4 |
| C-H | O=C(NC1(S(=O)(=O)c2nncs2)CCCC1)c1c[c]ccn1 + hydrogen atom ([H]) | 112.4 |
| C-H | O=C(NC1(S(=O)(=O)c2nncs2)CCCC1)c1ccc[c]n1 + hydrogen atom ([H]) | 108.5 |
| C-N | O=[C]c1ccccn1 + [NH]C1(S(=O)(=O)c2nncs2)CCCC1 | 102.4 |
| C-C | O=[C]NC1(S(=O)(=O)c2nncs2)CCCC1 + [c]1ccccn1 | 101.6 |
| C-H | O=C(NC1(S(=O)(=O)c2nncs2)C[CH]CC1)c1ccccn1 + hydrogen atom ([H]) | 97.7 |
| C-H | O=C(NC1(S(=O)(=O)c2nncs2)[CH]CCC1)c1ccccn1 + hydrogen atom ([H]) | 97.5 |
| C-N | [NH]C(=O)c1ccccn1 + O=S(=O)([C]1CCCC1)c1nncs1 | 95.9 |
| C-S | O=C(NC1([S](=O)=O)CCCC1)c1ccccn1 + [c]1nncs1 | 75.2 |
| C-S | O=C(N[C]1CCCC1)c1ccccn1 + O=[S](=O)c1nncs1 | 66.4 |

## Cc1cccc(NC(=O)CCO)c1

| bond | radicals formed | bond dissociation enthalpy (kcal/mol) |
| --- | --- | --- |
| C-H | Cc1[c]ccc(NC(=O)CCO)c1 + hydrogen atom ([H]) | 113.4 |
| C-H | Cc1cc[c]c(NC(=O)CCO)c1 + hydrogen atom ([H]) | 113.3 |
| C-H | Cc1[c]c(NC(=O)CCO)ccc1 + hydrogen atom ([H]) | 113.0 |
| C-H | Cc1c[c]cc(NC(=O)CCO)c1 + hydrogen atom ([H]) | 112.7 |
| C-N | Cc1c[c]ccc1 + [NH]C(=O)CCO | 111.0 |
| O-H | Cc1cccc(NC(=O)CC[O])c1 + hydrogen atom ([H]) | 106.8 |
| C-C | methyl radical ([CH3]) + O=C(CCO)Nc1c[c]ccc1 | 103.4 |
| C-O | [CH2]CC(=O)Nc1cccc(C)c1 + hydroxyl radical ([OH]) | 96.6 |
| N-H | Cc1cccc([N]C(=O)CCO)c1 + hydrogen atom ([H]) | 96.2 |
| C-H | Cc1cccc(NC(=O)[CH]CO)c1 + hydrogen atom ([H]) | 95.6 |
| C-H | Cc1cccc(NC(=O)C[CH]O)c1 + hydrogen atom ([H]) | 94.2 |
| C-C | Cc1cccc(N[C]=O)c1 + [CH2]CO | 90.1 |
| C-H | [CH2]c1cccc(NC(=O)CCO)c1 + hydrogen atom ([H]) | 89.8 |
| C-C | [CH2]C(=O)Nc1cccc(C)c1 + [CH2]O | 85.4 |
| C-N | Cc1cccc([NH])c1 + O=[C]CCO | 84.7 |

## O=C1CC(C(=O)O)CO1

| bond | radicals formed | bond dissociation enthalpy (kcal/mol) |
| --- | --- | --- |
| O-H | [O]C(=O)C1COC(=O)C1 + hydrogen atom ([H]) | 110.9 |
| C-O | O=[C]C1COC(=O)C1 + hydroxyl radical ([OH]) | 110.3 |
| C-H | O=C1CC(C(=O)O)[CH]O1 + hydrogen atom ([H]) | 96.9 |
| C-H | O=C1[CH]C(C(=O)O)CO1 + hydrogen atom ([H]) | 96.4 |
| C-H | O=C1C[C](C(=O)O)CO1 + hydrogen atom ([H]) | 91.1 |
| C-C | O=C1C[CH]CO1 + O=[C]O | 89.4 |

## CC(=O)OCC=Cc1cccc(F)c1

| bond | radicals formed | bond dissociation enthalpy (kcal/mol) |
| --- | --- | --- |
| C-F | CC(=O)OCC=Cc1c[c]ccc1 + fluorine atom ([F]) | 126.4 |
| C-C | [CH]=CCOC(C)=O + Fc1c[c]ccc1 | 117.2 |
| C-H | CC(=O)OCC=Cc1cc[c]c(F)c1 + hydrogen atom ([H]) | 115.6 |
| C-H | CC(=O)OCC=Cc1[c]c(F)ccc1 + hydrogen atom ([H]) | 114.8 |
| C-H | CC(=O)OCC=Cc1[c]ccc(F)c1 + hydrogen atom ([H]) | 113.4 |
| C-H | CC(=O)OCC=Cc1c[c]cc(F)c1 + hydrogen atom ([H]) | 113.0 |
| C-H | CC(=O)OC[C]=Cc1cccc(F)c1 + hydrogen atom ([H]) | 109.6 |
| C-H | CC(=O)OCC=[C]c1cccc(F)c1 + hydrogen atom ([H]) | 104.5 |
| C-C | [CH2]OC(C)=O + [CH]=Cc1cccc(F)c1 | 100.3 |
| C-O | acetyl radical (C[C]=O) + [O]CC=Cc1cccc(F)c1 | 99.7 |
| C-H | [CH2]C(=O)OCC=Cc1cccc(F)c1 + hydrogen atom ([H]) | 98.7 |
| C-C | methyl radical ([CH3]) + O=[C]OCC=Cc1cccc(F)c1 | 94.3 |
| C-H | CC(=O)O[CH]C=Cc1cccc(F)c1 + hydrogen atom ([H]) | 78.9 |
| C-O | CC([O])=O + [CH2]C=Cc1cccc(F)c1 | 69.1 |

## CC(=O)Nc1ncnc2c(C(O)CC(C)(C)C3CS3)cccc12

| bond | radicals formed | bond dissociation enthalpy (kcal/mol) |
| --- | --- | --- |
| C-H | CC(=O)Nc1ncnc2c(C(O)CC(C)(C)C3CS3)c[c]cc12 + hydrogen atom ([H]) | 113.3 |
| C-H | CC(=O)Nc1ncnc2c(C(O)CC(C)(C)C3CS3)[c]ccc12 + hydrogen atom ([H]) | 112.9 |
| C-H | CC(=O)Nc1ncnc2c(C(O)CC(C)(C)C3CS3)cc[c]c12 + hydrogen atom ([H]) | 111.1 |
| C-H | CC(=O)Nc1n[c]nc2c(C(O)CC(C)(C)C3CS3)cccc12 + hydrogen atom ([H]) | 108.1 |
| C-N | CC([NH])=O + CC(C)(CC(O)c1cccc2[c]ncnc12)C1CS1 | 107.2 |
| O-H | CC(=O)Nc1ncnc2c(C([O])CC(C)(C)C3CS3)cccc12 + hydrogen atom ([H]) | 105.8 |
| C-C | CC(=O)Nc1ncnc2[c]cccc12 + CC(C)(C[CH]O)C1CS1 | 103.4 |
| C-H | [CH2]C(C)(CC(O)c1cccc2c(NC(C)=O)ncnc12)C1CS1 + hydrogen atom ([H]) | 102.1 |
| C-H | CC(=O)Nc1ncnc2c(C(O)CC(C)(C)C3[CH]S3)cccc12 + hydrogen atom ([H]) | 100.7 |
| N-H | CC(=O)[N]c1ncnc2c(C(O)CC(C)(C)C3CS3)cccc12 + hydrogen atom ([H]) | 100.7 |
| C-H | CC(=O)Nc1ncnc2c(C(O)[CH]C(C)(C)C3CS3)cccc12 + hydrogen atom ([H]) | 99.4 |
| C-H | CC(=O)Nc1ncnc2c(C(O)CC(C)(C)[C]3CS3)cccc12 + hydrogen atom ([H]) | 99.3 |
| C-H | [CH2]C(=O)Nc1ncnc2c(C(O)CC(C)(C)C3CS3)cccc12 + hydrogen atom ([H]) | 97.8 |
| C-C | methyl radical ([CH3]) + CC(C)(CC(O)c1cccc2c(N[C]=O)ncnc12)C1CS1 | 89.7 |
| C-C | C[C](C)CC(O)c1cccc2c(NC(C)=O)ncnc12 + [CH]1CS1 | 87.5 |
| C-N | acetyl radical (C[C]=O) + CC(C)(CC(O)c1cccc2c([NH])ncnc12)C1CS1 | 86.4 |
| C-O | CC(=O)Nc1ncnc2c([CH]CC(C)(C)C3CS3)cccc12 + hydroxyl radical ([OH]) | 83.7 |
| C-H | CC(=O)Nc1ncnc2c([C](O)CC(C)(C)C3CS3)cccc12 + hydrogen atom ([H]) | 82.8 |
| C-C | CC(=O)Nc1ncnc2c([CH]O)cccc12 + [CH2]C(C)(C)C1CS1 | 65.7 |

## CCc1cnco1

| bond | radicals formed | bond dissociation enthalpy (kcal/mol) |
| --- | --- | --- |
| C-H | CCc1[c]nco1 + hydrogen atom ([H]) | 119.1 |
| C-H | CCc1cn[c]o1 + hydrogen atom ([H]) | 118.5 |
| C-C | ethyl radical ([CH2]C) + [c]1cnco1 | 113.5 |
| C-H | [CH2]Cc1cnco1 + hydrogen atom ([H]) | 102.3 |
| C-H | C[CH]c1cnco1 + hydrogen atom ([H]) | 85.7 |
| C-C | methyl radical ([CH3]) + [CH2]c1cnco1 | 76.0 |

## CS(=O)c1ccnc(O)c1

| bond | radicals formed | bond dissociation enthalpy (kcal/mol) |
| --- | --- | --- |
| C-O | CS(=O)c1c[c]ncc1 + hydroxyl radical ([OH]) | 115.2 |
| C-H | CS(=O)c1[c]cnc(O)c1 + hydrogen atom ([H]) | 114.8 |
| C-H | CS(=O)c1[c]c(O)ncc1 + hydrogen atom ([H]) | 114.7 |
| C-H | CS(=O)c1c[c]nc(O)c1 + hydrogen atom ([H]) | 108.7 |
| C-H | [CH2]S(=O)c1ccnc(O)c1 + hydrogen atom ([H]) | 102.5 |
| O-H | CS(=O)c1ccnc([O])c1 + hydrogen atom ([H]) | 97.9 |
| C-S | C[S]=O + Oc1c[c]ccn1 | 64.5 |
| C-S | methyl radical ([CH3]) + O=[S]c1ccnc(O)c1 | 51.7 |

## N#CCCC(=O)OC(=O)CC1CCC1

| bond | radicals formed | bond dissociation enthalpy (kcal/mol) |
| --- | --- | --- |
| C-C | [C]#N + [CH2]CC(=O)OC(=O)CC1CCC1 | 121.3 |
| C-H | N#CCCC(=O)OC(=O)CC1[CH]CC1 + hydrogen atom ([H]) | 100.5 |
| C-H | N#CCCC(=O)OC(=O)CC1C[CH]C1 + hydrogen atom ([H]) | 100.4 |
| C-H | N#CCCC(=O)OC(=O)C[C]1CCC1 + hydrogen atom ([H]) | 99.4 |
| C-H | N#CC[CH]C(=O)OC(=O)CC1CCC1 + hydrogen atom ([H]) | 95.7 |
| C-H | N#C[CH]CC(=O)OC(=O)CC1CCC1 + hydrogen atom ([H]) | 93.7 |
| C-H | N#CCCC(=O)OC(=O)[CH]C1CCC1 + hydrogen atom ([H]) | 92.4 |
| C-O | N#CCCC([O])=O + O=[C]CC1CCC1 | 91.8 |
| C-C | N#CCCC(=O)O[C]=O + [CH2]C1CCC1 | 90.6 |
| C-O | N#CCC[C]=O + [O]C(=O)CC1CCC1 | 90.5 |
| C-C | [CH2]CC#N + O=[C]OC(=O)CC1CCC1 | 90.1 |
| C-C | [CH2]C(=O)OC(=O)CCC#N + [CH]1CCC1 | 87.0 |
| C-C | [CH2]C#N + [CH2]C(=O)OC(=O)CC1CCC1 | 78.7 |